**Computed conformers (gas phase, atoms numbered as in the SMILES, hydrogens last, ±0.4 kJ/mol)**

CN(C)c1[nH]c(NN)c(/C=N\O)c1Cl:

| conformer | shape | energy above the lowest (kJ/mol) |
| --- | --- | --- |
| 1 | C1-N2-C4-N5 117°; N5-C6-N7-N8 27°; C6-N7-N8-H23 93°; C6-C9-C10-N11 30°; C10-N11-O12-H26 177°; hydrogen bond N7-H···O12 1.91 Å | 0.0 |
| 2 | C1-N2-C4-N5 -118°; N5-C6-N7-N8 83°; C6-N7-N8-H23 32°; C6-C9-C10-N11 -32°; C10-N11-O12-H26 -176°; hydrogen bond N7-H···O12 1.97 Å | 13.8 |

CC(=O)N1CCC[C@@H](C(F)(F)F)C1:

| conformer | shape | energy above the lowest (kJ/mol) |
| --- | --- | --- |
| 1 | C1-C2-N4-C5 175°; C7-C8-C9-F10 -178° | 0.0 |
| 2 | C1-C2-N4-C5 -16°; C7-C8-C9-F10 -58° | 0.2 |
| 3 | C1-C2-N4-C5 -176°; C7-C8-C9-F10 -176° | 5.4 |
| 4 | C1-C2-N4-C5 -178°; C7-C8-C9-F10 -56° | 19.5 |
| 5 | C1-C2-N4-C5 0°; C7-C8-C9-F10 65° | 20.2 |